Reaction enthalpies from bond strengths (calculated, isolated molecules, 298.15 K, bond dissociation enthalpies in kJ/mol, from a machine-learned potential, ±2 kJ/mol):

O=C(O)CCC(O)Br + chlorine (ClCl) -> OC(Br)CCCl + O=C(O)Cl
Broken: C-C in O=C(O)CCC(O)Br 394, Cl-Cl in chlorine (ClCl) 242
Formed: C-Cl in OC(Br)CCCl 355, C-Cl in O=C(O)Cl 352
ΔH = 636 - 707 = -71 kJ/mol